# Calculated tautomers (gas phase, 298.15 K, machine-learned potential, ±0.02 eV)

tautomer A: tautomer B | ΔH (A to B) (eV) | ΔG (A to B) (eV)
N=C(O)c1ccc(Br)cc1C(=N)O: NC(=O)c1ccc(Br)cc1C(N)=O | -1.127 | -1.142
N=C(O)c1ccc(Br)cc1C(N)=O: NC(=O)c1ccc(Br)cc1C(N)=O | -0.528 | -0.550
N=C(O)c1cc(Br)ccc1C(N)=O: NC(=O)c1ccc(Br)cc1C(N)=O | -0.603 | -0.607